Tautomeric equilibria, calculated (isolated molecules, 298.15 K, from a machine-learned potential, ±0.03 eV)

tautomer A: tautomer B | ΔH (A to B) (eV) | ΔG (A to B) (eV) | B at equilibrium (%)
CC(=O)NCOC(=O)C(N)NC(C)=O: C=C(O)NC(N)C(=O)OCNC(C)=O | 1.045 | 1.031 | <1
CC(=O)NCOC(=O)C(N)NC(C)=O: CC(=O)NC(N)=C(O)OCN=C(C)O | 1.559 | 1.508 | <1
CC(=O)NCOC(=O)C(N)NC(C)=O: C=C(O)N=C(N)C(O)OCNC(C)=O | 1.422 | 1.394 | <1
CC(=O)NCOC(=O)C(N)NC(C)=O: C=C(O)NCOC(O)=C(N)NC(C)=O | 1.923 | 1.932 | <1